Reaction enthalpies from bond strengths, computed (isolated molecules, 298.15 K, bond dissociation enthalpies in kJ/mol, ±1.8 kJ/mol)

CNC(N)=O + F -> NC(=O)NCF + [H][H]
Broken: C-H in CNC(N)=O 393, F-H in F 570
Formed: C-F in NC(=O)NCF 463, H-H in [H][H] 435
ΔH = 963 - 898 = 65 kJ/mol